# Computed tautomers (isolated molecules, 298.15 K, ±0.5 kcal/mol)

tautomer A	tautomer B	ΔH (A to B) (kcal/mol)	ΔG (A to B) (kcal/mol)
CC(=O)NC(O)=CC(=O)O	CC(=O)NC(=O)CC(=O)O	-1.7	-2.5
CC(O)=NC(=O)CC(=O)O	CC(=O)NC(=O)CC(=O)O	-8.4	-8.8
C=C(O)N=C(O)C=C(O)O	CC(=O)NC(=O)CC(=O)O	-37.2	-38.5
C=C(O)NC(=O)C=C(O)O	CC(=O)NC(=O)CC(=O)O	-24.9	-26.3